A distorted molecule: computed positions (Å) and forces (eV/Å, ±0.009); atoms in the order of the SMILES, hydrogens last

**CSC[SiH2]C(F)F**

Energy above the relaxed shape: 3.868 eV

atom  x (Å)   y (Å)   z (Å)   Fx (eV/Å)  Fy (eV/Å)  Fz (eV/Å)
C1    1.878   -0.149  -2.179  -0.982     0.153      -2.889
S2    0.886   0.829   -1.029  -0.353     -1.340     1.153
C3    0.698   -0.495  0.470   7.385      12.859     1.012
Si4   -0.518  0.331   1.667   0.415      -4.042     0.229
C5    -2.135  0.319   0.718   -1.439     1.615      4.627
F6    -2.363  -0.882  0.402   -1.454     -3.898     -0.925
F7    -3.390  0.856   1.723   2.753      -1.366     -1.668
H8    1.262   -1.064  -2.394  0.779      0.911      -0.297
H9    2.208   0.421   -3.206  -1.371     -1.143     2.583
H10   2.793   -0.461  -1.773  1.230      -0.339     0.911
H11   1.795   -0.578  0.730   -1.580     -0.245     0.251
H12   0.246   -1.248  0.360   -5.721     -11.070    -2.966
H13   -0.325  1.626   1.747   1.020      4.171      1.143
H14   -0.514  -0.719  2.823   -0.363     1.323      -0.691
H15   -2.420  0.922   -0.035  -0.320     2.412      -2.471